## Isomers, calculated (isolated molecules, 298.15 K, from a machine-learned potential, ±0.5 kcal/mol)

### C3H3N3O4S2

isomer                           enthalpy above the lowest of these (kcal/mol)
NS(=O)(=O)c1nc([N+](=O)[O-])cs1  0.0
CS(=O)(=O)c1nc([N+](=O)[O-])ns1  11.3

### C9H11NO

isomer              enthalpy above the lowest of these (kcal/mol)
CCc1ccc(C(C)=O)nc1  0.0
CC(C)c1ccc(C=O)cn1  4.8
CC(C)c1ccc(C=O)nc1  5.9
OCc1ccc(C2CC2)cn1   25.5
OCc1ccc(C2CC2)nc1   26.1
COc1ccc(C2CC2)nc1   35.3